Calculated conformers (gas phase, atoms numbered as in the SMILES, hydrogens last, machine-learned potential, ±0.004 eV)

C=CO[C@H](/C=C/[N+](=O)[O-])N(C)C:

{"conformer": "1", "shape": "C1-C2-O3-C4 12°; C2-O3-C4-C5 -86°; O3-C4-C5-C6 0°; C5-C6-N7-O8 177°; O3-C4-N10-C11 -67°", "energy_above_the_lowest_ev": 0.000}
{"conformer": "2", "shape": "C1-C2-O3-C4 4°; C2-O3-C4-C5 -78°; O3-C4-C5-C6 -152°; C5-C6-N7-O8 1°; O3-C4-N10-C11 54°", "energy_above_the_lowest_ev": 0.030}
{"conformer": "3", "shape": "C1-C2-O3-C4 -3°; C2-O3-C4-C5 -131°; O3-C4-C5-C6 7°; C5-C6-N7-O8 -2°; O3-C4-N10-C11 58°", "energy_above_the_lowest_ev": 0.070}
{"conformer": "4", "shape": "C1-C2-O3-C4 -6°; C2-O3-C4-C5 -161°; O3-C4-C5-C6 1°; C5-C6-N7-O8 -180°; O3-C4-N10-C11 67°", "energy_above_the_lowest_ev": 0.082}
{"conformer": "5", "shape": "C1-C2-O3-C4 -4°; C2-O3-C4-C5 -135°; O3-C4-C5-C6 -148°; C5-C6-N7-O8 -179°; O3-C4-N10-C11 48°", "energy_above_the_lowest_ev": 0.113}

C=CO[C@H](/C=C/[N+](=O)[O-])P(C)C:

{"conformer": "1", "shape": "C1-C2-O3-C4 7°; C2-O3-C4-C5 -82°; O3-C4-C5-C6 -10°; C5-C6-N7-O8 -2°; O3-C4-P10-C11 49°", "energy_above_the_lowest_ev": 0.000}
{"conformer": "2", "shape": "C1-C2-O3-C4 172°; C2-O3-C4-C5 -79°; O3-C4-C5-C6 -8°; C5-C6-N7-O8 -1°; O3-C4-P10-C11 50°", "energy_above_the_lowest_ev": 0.046}
{"conformer": "3", "shape": "C1-C2-O3-C4 6°; C2-O3-C4-C5 -81°; O3-C4-C5-C6 -12°; C5-C6-N7-O8 1°; O3-C4-P10-C11 -174°", "energy_above_the_lowest_ev": 0.060}
{"conformer": "4", "shape": "C1-C2-O3-C4 5°; C2-O3-C4-C5 -81°; O3-C4-C5-C6 -13°; C5-C6-N7-O8 -179°; O3-C4-P10-C11 69°", "energy_above_the_lowest_ev": 0.062}
{"conformer": "5", "shape": "C1-C2-O3-C4 -5°; C2-O3-C4-C5 -132°; O3-C4-C5-C6 -4°; C5-C6-N7-O8 0°; O3-C4-P10-C11 52°", "energy_above_the_lowest_ev": 0.070}

C=CO[C@H](/C=C\[N+](=O)[O-])P(C)C:

{"conformer": "1", "shape": "C1-C2-O3-C4 0°; C2-O3-C4-C5 -76°; O3-C4-C5-C6 153°; C5-C6-N7-O8 -3°; O3-C4-P10-C11 174°", "energy_above_the_lowest_ev": 0.000}
{"conformer": "2", "shape": "C1-C2-O3-C4 -173°; C2-O3-C4-C5 -165°; O3-C4-C5-C6 152°; C5-C6-N7-O8 -1°; O3-C4-P10-C11 170°", "energy_above_the_lowest_ev": 0.074}
{"conformer": "3", "shape": "C1-C2-O3-C4 166°; C2-O3-C4-C5 -76°; O3-C4-C5-C6 157°; C5-C6-N7-O8 0°; O3-C4-P10-C11 47°", "energy_above_the_lowest_ev": 0.074}
{"conformer": "4", "shape": "C1-C2-O3-C4 -6°; C2-O3-C4-C5 -133°; O3-C4-C5-C6 158°; C5-C6-N7-O8 -2°; O3-C4-P10-C11 -52°", "energy_above_the_lowest_ev": 0.082}
{"conformer": "5", "shape": "C1-C2-O3-C4 170°; C2-O3-C4-C5 -75°; O3-C4-C5-C6 144°; C5-C6-N7-O8 -179°; O3-C4-P10-C11 -170°", "energy_above_the_lowest_ev": 0.090}